# Reaction energies, calculated (isolated molecules, 298.15 K, machine-learned potential, ±3 kJ/mol)

reaction	type	reaction enthalpy (kJ/mol)
COCC1CC(=O)N1 + chlorine, ClCl → COCC1(Cl)CC(=O)N1 + hydrogen chloride, Cl	chlorination of a saturated carbon	-130
COCC1CC(=O)N1 + chlorine, ClCl → COC(Cl)C1CC(=O)N1 + hydrogen chloride, Cl	chlorination of a saturated carbon	-144
COCC1CC(=O)N1 + methane, C → CC1CC(=O)N1 + dimethyl ether, COC	exchange of groups with methane	24
CS(=O)(=O)N1CCC(F)CC1 + chlorine, ClCl → CS(=O)(=O)N1CCC(F)CC1Cl + hydrogen chloride, Cl	chlorination of a saturated carbon	-135
CS(=O)(=O)N1CCC(F)CC1 + chlorine, ClCl → CS(=O)(=O)N1CCC(F)C(Cl)C1 + hydrogen chloride, Cl	chlorination of a saturated carbon	-118